# Deprotonation enthalpies of OB(O)C=C(O)Cc1ccco1 (calculated, isolated molecules, 298.15 K, from a machine-learned potential, ±2 kJ/mol)

ion formed: atom, deprotonation enthalpy (kJ/mol)
[O-]C(=CB(O)O)Cc1ccco1: O, 1398.8
[O-]B(O)C=C(O)Cc1ccco1: O, 1472.3